Computed conformers (isolated molecules, atoms numbered as in the SMILES, hydrogens last, from a machine-learned potential, ±0.004 eV)

**N#C[C@@H]1C[C@@H]2CCCN[C@H]2[C@H](COc2cncnc2)N1**

{"conformer": "1", "shape": "C10-C11-C12-O13 -180°; C11-C12-O13-C14 -179°; C12-O13-C14-C15 -1°; C2 on C3 equatorial; C6 on C5 equatorial; N9 on C10 equatorial; C12 on C11 equatorial; C4 on C5 equatorial; C11 on C10 equatorial", "delta_e_ev": 0.000}
{"conformer": "2", "shape": "C10-C11-C12-O13 -57°; C11-C12-O13-C14 180°; C12-O13-C14-C15 -177°; C2 on C3 equatorial; C6 on C5 equatorial; N9 on C10 equatorial; C12 on C11 equatorial; C4 on C5 equatorial; C11 on C10 equatorial", "delta_e_ev": 0.004}
{"conformer": "3", "shape": "C10-C11-C12-O13 180°; C11-C12-O13-C14 -82°; C12-O13-C14-C15 -177°; C2 on C3 equatorial; C6 on C5 equatorial; N9 on C10 equatorial; C12 on C11 equatorial; C4 on C5 equatorial; C11 on C10 equatorial", "delta_e_ev": 0.033}
{"conformer": "4", "shape": "C10-C11-C12-O13 74°; C11-C12-O13-C14 180°; C12-O13-C14-C15 0°; C2 on C3 equatorial; C6 on C5 equatorial; N9 on C10 equatorial; C12 on C11 equatorial; C4 on C5 equatorial; C11 on C10 equatorial", "delta_e_ev": 0.048}
{"conformer": "5", "shape": "C10-C11-C12-O13 71°; C11-C12-O13-C14 77°; C12-O13-C14-C15 1°; C2 on C3 equatorial; C6 on C5 equatorial; N9 on C10 equatorial; C12 on C11 equatorial; C4 on C5 equatorial; C11 on C10 equatorial", "delta_e_ev": 0.060}

**N#C[C@@H]1C[C@H]2CCCN[C@@H]2[C@H](COc2cncnc2)N1**

{"conformer": "1", "shape": "C10-C11-C12-O13 -177°; C11-C12-O13-C14 -180°; C12-O13-C14-C15 -51°; C2 on C3 axial; C6 on C5 equatorial; N9 on C10 equatorial; C12 on C11 axial; C4 on C5 equatorial; C11 on C10 equatorial", "delta_e_ev": 0.000}
{"conformer": "2", "shape": "C10-C11-C12-O13 -50°; C11-C12-O13-C14 -170°; C12-O13-C14-C15 171°; C2 on C3 axial; C6 on C5 equatorial; N9 on C10 equatorial; C12 on C11 axial; C4 on C5 equatorial; C11 on C10 equatorial", "delta_e_ev": 0.091}
{"conformer": "3", "shape": "C10-C11-C12-O13 75°; C11-C12-O13-C14 -179°; C12-O13-C14-C15 -1°; C2 on C3 axial; C6 on C5 equatorial; N9 on C10 equatorial; C12 on C11 axial; C4 on C5 equatorial; C11 on C10 equatorial", "delta_e_ev": 0.092}
{"conformer": "4", "shape": "C10-C11-C12-O13 77°; C11-C12-O13-C14 74°; C12-O13-C14-C15 5°; C2 on C3 axial; C6 on C5 equatorial; N9 on C10 equatorial; C12 on C11 axial; C4 on C5 equatorial; C11 on C10 equatorial", "delta_e_ev": 0.103}
{"conformer": "5", "shape": "C10-C11-C12-O13 69°; C11-C12-O13-C14 73°; C12-O13-C14-C15 72°; C2 on C3 axial; C6 on C5 equatorial; N9 on C10 equatorial; C12 on C11 axial; C4 on C5 equatorial; C11 on C10 equatorial", "delta_e_ev": 0.147}

**CO[C@@H]1[C@@H](CO)C[C@@H]1CN[C@H]1CNCC[C@H]1/C=N/c1ccccc1**

{"conformer": "1", "shape": "C1-O2-C3-C4 -177°; C3-C4-C5-O6 -69°; C4-C5-O6-H32 36°; C7-C8-C9-N10 73°; C8-C9-N10-C11 -169°; N10 on C11 axial; C17 on C16 equatorial", "delta_e_ev": 0.000}
{"conformer": "2", "shape": "C1-O2-C3-C4 -80°; C3-C4-C5-O6 -71°; C4-C5-O6-H32 176°; C7-C8-C9-N10 -165°; C8-C9-N10-C11 -54°; N10 on C11 axial; C17 on C16 equatorial", "delta_e_ev": 0.135}
{"conformer": "3", "shape": "C1-O2-C3-C4 -78°; C3-C4-C5-O6 173°; C4-C5-O6-H32 -56°; C7-C8-C9-N10 179°; C8-C9-N10-C11 175°; N10 on C11 axial; C17 on C16 equatorial", "delta_e_ev": 0.202}
{"conformer": "4", "shape": "C1-O2-C3-C4 -73°; C3-C4-C5-O6 48°; C4-C5-O6-H32 69°; C7-C8-C9-N10 -176°; C8-C9-N10-C11 176°; N10 on C11 axial; C17 on C16 equatorial; hydrogen bond N10-H···O2 2.19 Å", "delta_e_ev": 0.232}
{"conformer": "5", "shape": "C1-O2-C3-C4 -71°; C3-C4-C5-O6 171°; C4-C5-O6-H32 -177°; C7-C8-C9-N10 -38°; C8-C9-N10-C11 -132°; N10 on C11 axial; C17 on C16 equatorial", "delta_e_ev": 0.257}

**CO[C@@H]1[C@H](CO)C[C@H]1CN[C@@H]1CNCC[C@@H]1/C=N\c1ccccc1**

{"conformer": "1", "shape": "C1-O2-C3-C4 -97°; C3-C4-C5-O6 69°; C4-C5-O6-H32 -67°; C7-C8-C9-N10 58°; C8-C9-N10-C11 -171°; N10 on C11 equatorial; C17 on C16 axial; hydrogen bond O6-H···O2 2.16 Å", "delta_e_ev": 0.000}
{"conformer": "2", "shape": "C1-O2-C3-C4 176°; C3-C4-C5-O6 73°; C4-C5-O6-H32 -60°; C7-C8-C9-N10 -61°; C8-C9-N10-C11 -169°; N10 on C11 axial; C17 on C16 equatorial; hydrogen bond O6-H···O2 2.06 Å", "delta_e_ev": 0.064}
{"conformer": "3", "shape": "C1-O2-C3-C4 -164°; C3-C4-C5-O6 -173°; C4-C5-O6-H32 60°; C7-C8-C9-N10 175°; C8-C9-N10-C11 178°; N10 on C11 equatorial; C17 on C16 axial", "delta_e_ev": 0.084}
{"conformer": "4", "shape": "C1-O2-C3-C4 -84°; C3-C4-C5-O6 82°; C4-C5-O6-H32 71°; C7-C8-C9-N10 48°; C8-C9-N10-C11 175°; N10 on C11 axial; C17 on C16 equatorial", "delta_e_ev": 0.120}
{"conformer": "5", "shape": "C1-O2-C3-C4 -81°; C3-C4-C5-O6 -169°; C4-C5-O6-H32 180°; C7-C8-C9-N10 -67°; C8-C9-N10-C11 -171°; N10 on C11 equatorial; C17 on C16 axial", "delta_e_ev": 0.143}